Enthalpies of isomers, calculated (isolated molecules, 298.15 K)

C9H7F2NO (±0.02 eV)

isomer: ΔH relative to the lowest isomer listed (eV)
- O=C=C(Cc1ccncc1)C(F)F: 0.947
- Cc1ccc(C(F)F)c(OC#N)c1: 0.904
- N#CCOc1ccccc1C(F)F: 0.748
- N#C[C@](O)(CF)c1ccc(F)cc1: 0.584
- FC(F)c1ccc(-c2ccco2)[nH]1: 0.545
- O=C(CF)/N=C/c1ccc(F)cc1: 0.532
- O=C1N[C@H](c2ccc(F)cc2)[C@H]1F: 0.524
- C=Cc1cc(F)cc(C(N)=O)c1F: 0.000

C9H7F2N7O3 (±0.013 eV)

- ONc1nccc(/C=N\c2nnc(/C=N\OC(F)F)o2)n1: 0.226
- ONc1nccc(/C=N\c2nnc(/C=N/OC(F)F)o2)n1: 0.186
- ONc1nccc(/C=N/c2nnc(/C=N\OC(F)F)o2)n1: 0.073
- ONc1nccc(/C=N/c2nnc(/C=N/OC(F)F)o2)n1: 0.000

C8H11NO4 (±0.01 eV)

- O=C(O)C[C@H]1C=CCC[C@H]1[N+](=O)[O-]: 0.034
- O=C(O)C[C@H]1C=CCC[C@@H]1[N+](=O)[O-]: 0.000

C3H9O2PS (±0.014 eV)

- CC[P@H]S(C)(=O)=O: 0.127
- C[P@H]CS(C)(=O)=O: 0.000

C13H24Si (±0.01 eV)

- CC(C)(C)/C=C/C=C\C=C/[Si](C)(C)C: 0.145
- CC(C)(C)/C=C/C=C/C=C\[Si](C)(C)C: 0.071
- CC(C)(C)/C=C/C=C\C=C\[Si](C)(C)C: 0.059
- CC(C)(C)/C=C/C=C/C=C/[Si](C)(C)C: 0.000

C4H9FN2O (±0.016 eV)

- CN(C)/C(CF)=N/O: 2.721
- NC/C(CCF)=N/O: 2.267
- CN(CN)C(=O)CF: 0.723
- CN(CF)C(=O)CN: 0.534
- NCCNC(=O)CF: 0.365
- NCC(=O)NCCF: 0.289
- NCCC(=O)NCF: 0.159
- NC(=O)[C@H](N)CCF: 0.000

C5H8N4S2 (±0.02 eV)

- C=C[C@H](S)N(C)c1nnsn1: 0.096
- C=C(CN)[C@H](S)c1nnsn1: 0.000

C12H16N4O5S (±0.04 eV)

- C#Cn1ccc(/C(O)=N/O)c1NS(=O)(=O)[C@H]1CC[C@H](OC)N1: 4.068
- NS(=O)(=O)[C@]1(NC(=O)c2ccncc2)CO[C@H]2OCN[C@H]2C1: 0.229
- NC[C@]1(OC(=O)c2ccncn2)CC[C@@](C=O)(S(N)(=O)=O)C1: 0.000